Computed positions (bohr) and forces (hartree/bohr, ±0.00018), distorted molecules. Atoms in the order of the SMILES, hydrogens last

**N/C=C/C=N\C=O**

Energy above the relaxed shape: 0.0376 hartree

Positions:
N1 1.261 1.130 4.855
C2 -0.531 0.985 2.596
C3 0.096 0.150 0.422
C4 -1.877 0.150 -1.572
N5 -1.591 -0.517 -3.914
C6 0.528 -1.334 -4.797
O7 1.761 -3.248 -4.200
H8 2.793 0.243 4.597
H9 0.426 1.063 6.480
H10 -2.391 1.425 3.107
H11 1.975 -0.516 -0.028
H12 -3.699 0.859 -0.875
H13 1.279 -0.240 -6.456

Forces:
N1 -0.0844 0.0389 -0.0902
C2 0.0492 0.0102 0.1333
C3 0.0078 -0.0203 -0.0889
C4 0.0149 -0.0048 0.0012
N5 -0.0739 0.0339 0.0589
C6 0.1031 -0.0503 -0.0468
O7 -0.0259 0.0266 0.0003
H8 0.0517 -0.0333 -0.0029
H9 -0.0128 -0.0057 0.0310
H10 -0.0234 0.0121 0.0044
H11 -0.0004 0.0000 -0.0008
H12 0.0022 -0.0055 -0.0108
H13 -0.0083 -0.0018 0.0113

**CN(C)C[C@@H](N)C(N)=O**

Energy above the relaxed shape: 0.2141 hartree

Positions:
C1 1.491 -3.935 -2.544
N2 0.674 -1.439 -1.854
C3 -2.182 -1.204 -1.973
C4 1.235 -1.407 0.953
C5 0.837 1.457 2.019
N6 2.090 3.017 0.300
C7 -1.763 2.091 2.823
N8 -2.125 4.636 2.027
O9 -2.988 0.699 3.878
H10 0.521 -5.290 -1.977
H11 3.487 -4.203 -2.427
H12 0.944 -3.893 -4.896
H13 -2.509 -1.339 -4.233
H14 -2.733 0.465 -1.670
H15 -3.303 -2.883 -1.085
H16 3.162 -1.973 1.269
H17 0.087 -2.592 2.463
H18 1.825 1.312 3.891
H19 2.268 2.253 -1.253
H20 4.194 3.403 1.100
H21 -1.203 5.223 0.884
H22 -4.176 5.385 2.538

Forces:
C1 0.0476 0.1210 -0.1657
N2 -0.0293 -0.0095 0.0833
C3 0.0492 -0.1661 -0.1070
C4 -0.0380 0.0291 0.0421
C5 0.0515 -0.0875 0.0170
N6 0.0892 0.1056 0.1107
C7 0.0954 0.1307 -0.1108
N8 -0.2686 -0.1075 0.2464
O9 -0.1049 -0.0829 0.0833
H10 -0.0875 -0.1241 0.0660
H11 0.0108 0.0014 0.0049
H12 0.0220 -0.0103 0.0572
H13 0.0002 -0.0035 0.0483
H14 -0.0434 0.1292 0.0430
H15 0.0217 0.0354 -0.0089
H16 0.0111 0.0045 -0.0024
H17 0.0097 0.0089 -0.0442
H18 -0.0041 0.0069 -0.0146
H19 0.0127 -0.0475 -0.0915
H20 -0.0843 -0.0134 -0.0376
H21 0.1518 0.1039 -0.1911
H22 0.0873 -0.0244 -0.0285

**O=C1OC[C@@H](C(F)F)[C@@H]1CCl**

Energy above the relaxed shape: 0.2610 hartree

Positions:
O1 0.216 0.356 -5.451
C2 -0.628 0.608 -3.373
O3 -2.333 2.531 -2.439
C4 -2.540 2.711 0.160
C5 -0.527 1.125 1.028
C6 -0.527 -0.692 3.433
F7 -1.600 0.887 5.237
F8 -2.563 -2.218 3.319
C9 0.301 -0.727 -1.309
C10 3.381 -1.153 -1.627
Cl11 4.485 -3.159 0.710
H12 -4.411 1.082 0.436
H13 -2.747 4.127 0.747
H14 1.415 2.321 1.848
H15 0.586 -1.952 4.177
H16 -0.660 -2.672 -0.946
H17 3.463 -2.563 -3.248
H18 4.044 0.511 -1.754

Forces:
O1 -0.0270 0.0185 -0.0130
C2 -0.0168 0.0486 -0.0192
O3 0.0233 0.0101 -0.0837
C4 -0.0356 -0.4664 -0.1438
C5 0.1736 -0.0623 0.0605
C6 -0.1631 0.1083 -0.0328
F7 0.0357 0.0221 0.0235
F8 -0.0320 -0.0461 -0.0365
C9 0.0307 -0.0386 0.1009
C10 -0.1261 -0.1521 -0.0220
Cl11 0.0140 0.0002 0.0272
H12 0.0368 0.0602 0.0108
H13 -0.0568 0.3731 0.1481
H14 -0.0478 -0.0218 -0.0361
H15 0.1045 -0.0426 0.0303
H16 0.0155 0.0336 -0.0111
H17 0.0049 0.0406 0.0071
H18 0.0661 0.1145 -0.0103

**C/N=C(/CC1CCC1)c1ccc(F)cc1**

Energy above the relaxed shape: 0.0720 hartree

Positions:
C1 0.414 2.027 5.755
N2 -0.674 -0.111 4.263
C3 0.245 -0.632 2.358
C4 -0.741 -2.946 0.952
C5 -2.136 -2.293 -1.446
C6 -3.818 -4.282 -2.728
C7 -5.738 -2.147 -3.410
C8 -4.405 -0.725 -1.264
C9 2.209 0.820 0.908
C10 4.584 -0.213 0.344
C11 6.321 1.010 -1.113
C12 5.819 3.504 -1.925
F13 7.340 4.889 -3.219
C14 3.554 4.535 -1.285
C15 1.799 3.230 0.148
H16 2.045 3.108 5.018
H17 -1.095 3.693 5.765
H18 0.604 1.676 7.949
H19 0.840 -4.077 0.529
H20 -1.994 -3.875 2.318
H21 -0.786 -1.361 -2.844
H22 -4.454 -5.777 -1.458
H23 -2.838 -5.224 -4.349
H24 -5.315 -1.310 -5.134
H25 -7.643 -2.693 -3.119
H26 -4.318 1.371 -1.494
H27 -5.443 -0.951 0.649
H28 4.971 -2.273 0.880
H29 8.086 0.239 -1.627
H30 3.130 6.410 -1.972
H31 -0.055 4.223 0.571

Forces:
C1 -0.0466 0.0473 0.0346
N2 -0.0608 0.0764 0.2190
C3 0.0795 -0.0583 -0.2034
C4 -0.0167 0.0178 0.0125
C5 0.0353 -0.0011 -0.0131
C6 0.0281 -0.0188 -0.0375
C7 0.0214 -0.0299 0.0478
C8 -0.0605 0.0608 0.0403
C9 0.0171 -0.0201 0.0162
C10 -0.0109 -0.0537 0.0065
C11 0.0104 0.0373 -0.0131
C12 -0.0331 -0.0414 0.0340
F13 0.0381 0.0141 -0.0260
C14 -0.0134 0.0205 -0.0029
C15 -0.0413 0.0369 -0.0044
H16 0.0007 -0.0208 0.0016
H17 0.0225 -0.0362 -0.0009
H18 -0.0006 -0.0053 -0.0496
H19 0.0195 -0.0214 -0.0054
H20 0.0023 -0.0028 -0.0063
H21 -0.0144 -0.0165 0.0134
H22 -0.0052 0.0071 0.0016
H23 -0.0119 0.0032 0.0108
H24 0.0015 0.0110 -0.0336
H25 -0.0193 0.0031 -0.0041
H26 0.0062 -0.0129 0.0012
H27 0.0159 -0.0030 -0.0288
H28 -0.0044 0.0339 -0.0055
H29 0.0159 -0.0130 -0.0020
H30 -0.0003 0.0019 0.0018
H31 0.0252 -0.0160 -0.0046